Conformers of CC/C=C/[C@H]1C[C@H](C(F)(F)F)C[C@@H](N(N)C(F)(F)F)[C@H]1OC, calculated (isolated molecules, atoms numbered as in the SMILES, hydrogens last, ±0.004 eV)

conformer: shape | ΔE (eV)
- 1: C1-C2-C3-C4 2°; C3-C4-C5-C6 125°; C6-C7-C8-F9 58°; C12-C13-N14-N15 36°; C13-N14-N15-H37 67°; C4 on C5 equatorial; C8 on C7 axial; N14 on C13 equatorial; O21 on C20 axial | 0.000
- 2: C1-C2-C3-C4 -120°; C3-C4-C5-C6 5°; C6-C7-C8-F9 175°; C12-C13-N14-N15 53°; C13-N14-N15-H37 -155° | 0.068
- 3: C1-C2-C3-C4 1°; C3-C4-C5-C6 124°; C6-C7-C8-F9 176°; C12-C13-N14-N15 38°; C13-N14-N15-H37 156°; C4 on C5 equatorial; C8 on C7 axial; N14 on C13 equatorial; O21 on C20 axial; hydrogen bond N15-H···O21 2.11 Å | 0.068
- 4: C1-C2-C3-C4 117°; C3-C4-C5-C6 126°; C6-C7-C8-F9 -61°; C12-C13-N14-N15 -160°; C13-N14-N15-H37 -99°; C4 on C5 equatorial; C8 on C7 axial; N14 on C13 equatorial; O21 on C20 axial | 0.069
- 5: C1-C2-C3-C4 -117°; C3-C4-C5-C6 122°; C6-C7-C8-F9 -58°; C12-C13-N14-N15 61°; C13-N14-N15-H37 24°; hydrogen bond N15-H···O21 2.11 Å | 0.097